## Bond lengths and angles, computed (gas phase, atoms numbered as in the SMILES, hydrogens last)

### CN1CCC(C#N)CC1

bond: length (Å)
C1-N2: 1.451
N2-C3: 1.456
C3-C4: 1.519
C4-C5: 1.533
C5-C6: 1.469
C6#N7: 1.157
C5-C8: 1.534
C8-C9: 1.519
C9-N2: 1.456

angle: value (degrees)
C1-N2-C3: 110.3
C1-N2-C9: 110.3
C3-N2-C9: 110.4
N2-C3-C4: 110.7
C3-C4-C5: 111.0
C4-C5-C6: 110.4
C4-C5-C8: 109.6
C6-C5-C8: 110.4
C5-C6-N7: 179.0
C5-C8-C9: 111.0
C8-C9-N2: 110.7

### CN1CCC(CN)CC1

bond: length (Å)
C1-N2: 1.449
N2-C3: 1.455
C3-C4: 1.519
C4-C5: 1.524
C5-C6: 1.520
C6-N7: 1.463
C5-C8: 1.525
C8-C9: 1.519
C9-N2: 1.455

angle: value (degrees)
C1-N2-C3: 110.6
C1-N2-C9: 110.4
C3-N2-C9: 110.4
N2-C3-C4: 110.8
C3-C4-C5: 111.3
C4-C5-C6: 110.9
C4-C5-C8: 109.2
C6-C5-C8: 112.2
C5-C6-N7: 111.4
C5-C8-C9: 111.1
C8-C9-N2: 111.2

### CN1CCC(Cc2ccccc2)CC1

bond: length (Å)
C1-N2: 1.449
N2-C3: 1.455
C3-C4: 1.519
C4-C5: 1.524
C5-C6: 1.531
C6-C7: 1.504
C7:C8: 1.394
C8:C9: 1.392
C9:C10: 1.389
C10:C11: 1.392
C11:C12: 1.390
C5-C13: 1.524
C13-C14: 1.519
C14-N2: 1.454
C12:C7: 1.396

angle: value (degrees)
C1-N2-C3: 110.5
C1-N2-C14: 110.5
C3-N2-C14: 110.4
N2-C3-C4: 111.1
C3-C4-C5: 110.9
C4-C5-C6: 112.3
C4-C5-C13: 109.1
C6-C5-C13: 111.2
C5-C6-C7: 113.0
C6-C7-C8: 121.4
C6-C7-C12: 120.2
C8-C7-C12: 118.4
C7-C8-C9: 120.9
C8-C9-C10: 120.1

### CN1CCC(N(C)C)CC1

bond: length (Å)
C1-N2: 1.449
N2-C3: 1.453
C3-C4: 1.519
C4-C5: 1.526
C5-N6: 1.464
N6-C7: 1.455
N6-C8: 1.455
C5-C9: 1.526
C9-C10: 1.519
C10-N2: 1.453

angle: value (degrees)
C1-N2-C3: 110.4
C1-N2-C10: 110.4
C3-N2-C10: 109.6
N2-C3-C4: 111.5
C3-C4-C5: 111.5
C4-C5-N6: 111.4
C4-C5-C9: 108.3
N6-C5-C9: 111.5
C5-N6-C7: 111.5
C5-N6-C8: 111.5
C7-N6-C8: 108.7
C5-C9-C10: 111.5
C9-C10-N2: 111.6

### CN1CCC(N)CC1

bond: length (Å)
C1-N2: 1.449
N2-C3: 1.455
C3-C4: 1.520
C4-C5: 1.526
C5-N6: 1.460
C5-C7: 1.519
C7-C8: 1.518
C8-N2: 1.456

angle: value (degrees)
C1-N2-C3: 110.5
C1-N2-C8: 110.4
C3-N2-C8: 110.3
N2-C3-C4: 110.8
C3-C4-C5: 111.1
C4-C5-N6: 114.9
C4-C5-C7: 109.2
N6-C5-C7: 109.4
C5-C7-C8: 111.2
C7-C8-N2: 111.2

### COC(=O)C1CCN(Br)CC1

bond: length (Å)
C1-O2: 1.432
O2-C3: 1.344
C3=O4: 1.204
C3-C5: 1.509
C5-C6: 1.521
C6-C7: 1.522
C7-N8: 1.467
N8-Br9: 1.900
N8-C10: 1.466
C10-C11: 1.522
C11-C5: 1.531

angle: value (degrees)
C1-O2-C3: 114.4
O2-C3-O4: 123.3
O2-C3-C5: 111.2
O4-C3-C5: 125.5
C3-C5-C6: 111.3
C3-C5-C11: 110.9
C6-C5-C11: 109.9
C5-C6-C7: 110.5
C6-C7-N8: 108.5
C7-N8-Br9: 108.1
C7-N8-C10: 110.4
Br9-N8-C10: 107.9
N8-C10-C11: 108.6
C10-C11-C5: 110.3